## Reaction enthalpies from bond strengths (calculated, isolated molecules, 298.15 K, bond dissociation enthalpies in kJ/mol, ±3 kJ/mol)

COc1cc(N(C)C)cc(OC(C)=O)n1 + [H][H] -> CC(=O)Oc1cc(N(C)C)ccn1 + CO; broken C-O in COc1cc(N(C)C)cc(OC(C)=O)n1 440.2, H-H in [H][H] 435.4; formed C-H in CC(=O)Oc1cc(N(C)C)ccn1 452.0, O-H in CO 438.1; ΔH 875.6 - 890.1 = -14.5 kJ/mol